Calculated bonds broken and formed (isolated molecules, 298.15 K, bond dissociation enthalpies in kJ/mol, machine-learned potential, ±2 kJ/mol)

COC(=O)CNC(=O)OCC#N + Cl (hydrogen chloride) → COC(=O)CNC(=O)OC(Cl)C#N + [H][H] (hydrogen): ΔH 84.2 kJ/mol
  broken: C-H in COC(=O)CNC(=O)OCC#N 376.1, Cl-H in Cl (hydrogen chloride) 431.1
  formed: C-Cl in COC(=O)CNC(=O)OC(Cl)C#N 287.6, H-H in [H][H] (hydrogen) 435.4

COC(=O)CNC(=O)OCC(C)(C)C + O (water) → CC(C)(C)COC(=O)NCC(=O)O + CO (methanol): ΔH 21.5 kJ/mol
  broken: C-O in COC(=O)CNC(=O)OCC(C)(C)C 422.3, O-H in O (water) 496.4
  formed: C-O in CC(C)(C)COC(=O)NCC(=O)O 459.1, O-H in CO (methanol) 438.1